## Tautomers, computed (isolated molecules, 298.15 K, machine-learned potential, ±0.5 kcal/mol)

tautomer A: tautomer B; ΔH (A to B) (kcal/mol); ΔG (A to B) (kcal/mol); B at equilibrium (%)
- CC(=O)c1cc(S(C)=O)n[nH]1: CC(=O)c1cc(S(C)=O)[nH]n1; 0.6; 0.5; 30
- CC(=O)c1cc(S(C)=O)n[nH]1: C=C(O)c1cc(S(C)=O)[nH]n1; 11.2; 11.9; <1
- CC(=O)c1cc(S(C)=O)n[nH]1: C=C(O)c1cc(S(C)=O)n[nH]1; 12.6; 13.1; <1
- CC(=O)c1cc(S(C)=O)n[nH]1: CC(O)=C1C=C(S(C)=O)N=N1; 21.6; 22.0; <1
- CC(C)(C)c1cc(-c2ccccc2)n[nH]1: CC(C)(C)c1cc(-c2ccccc2)[nH]n1; 0.4; 0.4; 32
- CC(C)(C)c1cc(C=O)[nH]n1: CC(C)(C)C1=CC(=CO)N=N1; 23.0; 23.1; <1
- CC(C)(C)c1cc(C=O)[nH]n1: CC(C)(C)c1cc(C=O)n[nH]1; 0.4; 0.4; 35
- CC(C)(C)c1cc(C=O)[nH]n1: CC(C)(C)C1=CC(C=O)N=N1; 30.7; 30.2; <1
- CC(C)(C)c1cc(Cc2ccccc2)[nH]n1: CC(C)(C)c1cc(Cc2ccccc2)n[nH]1; 0.0; -0.1; 52
- CC(C)(C)c1cc(N)[nH]n1: CC(C)(C)C1=NN=C(N)C1; 10.9; 11.2; <1
- CC(C)(C)c1cc(N)[nH]n1: CC(C)(C)c1cc(N)n[nH]1; -2.3; -2.0; 97
- CC(C)(C)c1cc(N)[nH]n1: CC(C)(C)c1cc(=N)[nH][nH]1; 18.0; 18.7; <1
- CC(C)(C)c1cc(N)[nH]n1: CC(C)(C)C1=NNC(=N)C1; 10.9; 11.1; <1
- CC(C)(C)c1cc(S)[nH]n1: CC(C)(C)C1=NNC(=S)C1; 6.1; 6.3; <1
- CC(C)(C)c1cc(S)[nH]n1: CC(C)(C)C1=NN=C(S)C1; 15.8; 15.8; <1
- CC(C)(C)c1cc(S)[nH]n1: CC(C)(C)c1cc(=S)[nH][nH]1; 10.9; 11.5; <1
- CC(C)(C)c1cc(S)[nH]n1: CC(C)(C)c1cc(S)n[nH]1; 0.2; 0.0; 50
- CC(C)(C)c1cc(S)n[nH]1: CC(C)(C)C1=NN=C(S)C1; 15.6; 15.8; <1
- CC(C)(C)c1cc(S)n[nH]1: CC(C)(C)c1cc(=S)[nH][nH]1; 10.7; 11.5; <1
- CC(C)(C)c1cc(S)n[nH]1: CC(C)(C)c1cc(S)[nH]n1; -0.2; 0.0; 50
- CC(C)(C)c1cc(S)n[nH]1: CC(C)(C)C1=NNC(=S)C1; 5.9; 6.3; <1
- CC(C)(C)c1cc[nH]n1: CC(C)(C)c1ccn[nH]1; 0.3; 0.2; 40
- CC(C)(C)c1ccn[nH]1: CC(C)(C)c1cc[nH]n1; -0.3; -0.2; 60
- CC(C)c1cc(C(N)=O)[nH]n1: CC(C)c1cc(C(N)=O)n[nH]1; -0.6; -0.2; 58
- CC(C)c1cc(C(N)=O)[nH]n1: CC(C)C1=CC(C(N)=O)N=N1; 27.0; 27.9; <1
- CC(C)c1cc(C(N)=O)[nH]n1: CC(C)C1=CC(C(=N)O)N=N1; 40.8; 41.9; <1
- CC(C)c1cc(C(N)=O)[nH]n1: CC(C)C1=CC(=C(N)O)N=N1; 25.3; 26.5; <1
- CC(C)c1cc(CC#N)[nH]n1: CC(C)c1cc(CC#N)n[nH]1; -1.5; -1.6; 93
- CC(C)c1cc(Cc2ccccc2)[nH]n1: CC(C)c1cc(Cc2ccccc2)n[nH]1; 0.2; 0.3; 39